# Electron affinities of radicals (calculated, isolated molecules, 298.15 K, ±0.5 kcal/mol)

| radical | anion | electron affinity (kcal/mol) |
| --- | --- | --- |
| COC(=O)CC([NH])CN(C)C | COC(=O)CC([NH-])CN(C)C | 28.2 |
| COC(=O)CC([NH])CCc1ccccc1 | COC(=O)CC([NH-])CCc1ccccc1 | 31.6 |
| COC(=O)CC([NH])COC(C)=O | COC(=O)CC([NH-])COC(C)=O | 32.6 |
| COC(=O)CC([NH])CNC(C)=O | COC(=O)CC([NH-])CNC(C)=O | 40.0 |
| COC(=O)[CH]C(N)CN(C)C | COC(=O)[CH-]C(N)CN(C)C | 40.5 |
| [CH2]C(=O)NCC(N)CC(=O)OC | [CH2-]C(=O)NCC(N)CC(=O)OC | 41.0 |
| COC(=O)[CH]C(N)CCc1ccccc1 | COC(=O)[CH-]C(N)CCc1ccccc1 | 43.8 |
| COC(=O)CC([NH])CS(C)(=O)=O | COC(=O)CC([NH-])CS(C)(=O)=O | 43.9 |
| [CH2]C(=O)OCC(N)CC(=O)OC | [CH2-]C(=O)OCC(N)CC(=O)OC | 47.0 |
| COC(=O)[CH]C(N)CCl | COC(=O)[CH-]C(N)CCl | 47.2 |
| COC(=O)[CH]C(N)COC(C)=O | COC(=O)[CH-]C(N)COC(C)=O | 47.5 |
| COC(=O)CC(N)[CH]S(C)(=O)=O | COC(=O)CC(N)[CH-]S(C)(=O)=O | 52.2 |
| COC(=O)[CH]C(N)CNC(C)=O | COC(=O)[CH-]C(N)CNC(C)=O | 52.5 |
| COC(=O)[CH]C(N)CS(C)(=O)=O | COC(=O)[CH-]C(N)CS(C)(=O)=O | 53.0 |
| [CH2]S(=O)(=O)CC(N)CC(=O)OC | [CH2-]S(=O)(=O)CC(N)CC(=O)OC | 56.3 |
| COC(=O)CC(N)C[N]C(C)=O | COC(=O)CC(N)C[N-]C(C)=O | 68.0 |